# Tautomers, computed (gas phase, 298.15 K, ±0.02 eV)

tautomer A	tautomer B	ΔH (A to B) (eV)	ΔG (A to B) (eV)	B at equilibrium (%)
CC(=O)NCNC(O)=NCCl	CC(=O)NCNC(=O)NCCl	-0.631	-0.642	>99
C=C(O)NCN=C(O)NCCl	CC(=O)NCNC(=O)NCCl	-1.802	-1.872	>99
CC(O)=NCNC(=O)NCCl	CC(=O)NCNC(=O)NCCl	-0.694	-0.744	>99
CC(=O)NCN=C(O)NCCl	CC(=O)NCNC(=O)NCCl	-0.507	-0.555	>99
CC(O)=NCNC(=O)NCN	CC(=O)NCNC(=O)NCN	-0.665	-0.698	>99
C=C(O)NCNC(=O)NCN	CC(=O)NCNC(=O)NCN	-1.213	-1.236	>99
CC(O)=NCN=C(O)NCN	CC(=O)NCNC(=O)NCN	-1.298	-1.342	>99
C=C(O)NCN=C(O)NCN	CC(=O)NCNC(=O)NCN	-1.859	-1.905	>99
CC(O)=NCNC(O)=NCO	CC(=O)NCNC(=O)NCO	-1.414	-1.408	>99
CC(=O)NCNC(O)=NCO	CC(=O)NCNC(=O)NCO	-0.706	-0.715	>99
CC(O)=NCN=C(O)NCO	CC(=O)NCNC(=O)NCO	-1.227	-1.282	>99
C=C(O)NCNC(=O)NCO	CC(=O)NCNC(=O)NCO	-1.218	-1.245	>99
C=C(O)NCN=C(O)NCOC(=C)O	CC(=O)NCNC(=O)NCOC(C)=O	-3.110	-3.171	>99
C=C(O)OCNC(O)=NCNC(C)=O	CC(=O)NCNC(=O)NCOC(C)=O	-1.744	-1.806	>99
C=C(O)OCNC(=O)NCN=C(C)O	CC(=O)NCNC(=O)NCOC(C)=O	-1.747	-1.811	>99
C=C(O)NCNC(=O)NCOC(=C)O	CC(=O)NCNC(=O)NCOC(C)=O	-2.237	-2.321	>99
CC(O)=NCN=C(O)NCS(C)(=O)=O	CC(=O)NCNC(=O)NCS(C)(=O)=O	-1.317	-1.270	>99
CC(=O)NCNC(O)=NCS(C)(=O)=O	CC(=O)NCNC(=O)NCS(C)(=O)=O	-0.592	-0.555	>99
C=C(O)NCNC(O)=NCS(C)(=O)=O	CC(=O)NCNC(=O)NCS(C)(=O)=O	-1.771	-1.789	>99
C=C(O)NCN=C(O)NCS(C)(=O)=O	CC(=O)NCNC(=O)NCS(C)(=O)=O	-1.841	-1.883	>99
C=C(O)OCN=C(O)NCBr	CC(=O)OCNC(=O)NCBr	-1.817	-1.878	>99
C=C(O)OCNC(O)=NCBr	CC(=O)OCNC(=O)NCBr	-1.814	-1.845	>99
C=C(O)OCNC(=O)NCBr	CC(=O)OCNC(=O)NCBr	-1.207	-1.233	>99
CC(=O)OCN=C(O)NCBr	CC(=O)OCNC(=O)NCBr	-0.564	-0.601	>99
CC(=O)OCN=C(O)NCC(=O)O	CC(=O)OCNC(=O)NCC(=O)O	-0.654	-0.643	>99
C=C(O)OCNC(O)=NCC(=O)O	CC(=O)OCNC(=O)NCC(=O)O	-1.962	-1.931	>99
CC(=O)OCN=C(O)NC=C(O)O	CC(=O)OCNC(=O)NCC(=O)O	-1.925	-1.823	>99
C=C(O)OCNC(=O)NC=C(O)O	CC(=O)OCNC(=O)NCC(=O)O	-2.043	-2.068	>99
C=C(O)OCN=C(O)NCC(C)(C)C	CC(=O)OCNC(=O)NCC(C)(C)C	-1.808	-1.881	>99
CC(=O)OCN=C(O)NCC(C)(C)C	CC(=O)OCNC(=O)NCC(C)(C)C	-0.600	-0.635	>99
C=C(O)OCNC(=O)NCC(C)(C)C	CC(=O)OCNC(=O)NCC(C)(C)C	-1.099	-1.157	>99
CC(=O)OCNC(O)=NCC(C)(C)C	CC(=O)OCNC(=O)NCC(C)(C)C	-0.742	-0.745	>99